Calculated geometry (isolated molecules, Å, at the energy minimum)

CC(C)[C@]12NCO[C@H]1CC[C@@H]2S(N)(=O)=O, C9H18N2O3S:

33
C9H18N2O3S
C 0.16 0.07 -0.40
C 1.98 1.28 -1.29
O -0.52 -1.44 2.28
C -0.58 -1.05 -1.15
H -0.24 -2.55 -2.64
C 1.54 -0.34 0.19
H 1.64 -1.41 0.33
C 0.52 1.40 1.58
H -2.52 -0.06 -1.14
N -1.93 0.45 3.11
H 0.23 1.66 2.60
H 1.21 -2.18 -1.71
H 0.75 2.33 1.06
C -1.84 -0.55 -1.84
H -2.38 -1.39 -2.29
H -1.37 1.41 0.45
H 1.69 -0.26 2.34
H 0.24 0.92 -2.25
H -0.87 -1.79 -0.41
H 2.67 0.95 1.51
H 2.39 1.47 -2.28
C 1.71 0.44 1.50
N 0.53 1.18 -1.32
C 0.32 -1.75 -2.17
O -2.67 -0.86 1.16
H -1.45 0.18 3.95
O 2.48 0.04 -0.81
S -1.47 -0.46 1.82
C -0.60 0.72 0.79
H -1.61 0.15 -2.65
H 0.65 -1.07 -2.95
H -2.94 0.42 3.21
H 2.28 2.08 -0.61

Rotational constants (GHz): 0.872, 0.516, 0.405

CC(C)[C@]12NCO[C@@H]1CC[C@H]2S(N)(=O)=O, C9H18N2O3S:

33
C9H18N2O3S
N -1.06 -0.43 -1.14
C -0.68 1.14 0.77
H -2.83 -1.58 -0.76
C 0.82 -1.15 1.86
H 2.42 0.36 1.70
C -0.14 -0.07 -0.04
H -2.29 1.81 2.03
O -1.43 -1.83 0.72
H 1.18 -2.06 2.34
H -1.75 0.31 -1.25
O 1.91 -1.96 -1.64
C -1.99 0.89 1.51
O 3.44 -0.01 -1.78
N 1.27 0.03 -2.94
H 0.28 -0.15 -2.80
H 0.37 -0.51 2.62
H 0.46 -2.08 0.03
H 2.76 -1.13 0.85
C -0.83 2.37 -0.13
H -1.38 -2.51 -1.22
H 1.62 1.23 -0.32
C -1.75 -1.66 -0.66
H 0.08 1.38 1.52
H 1.49 1.00 -3.13
H -2.80 0.64 0.81
C -0.08 -1.40 0.69
S 2.12 -0.55 -1.68
H -1.66 2.26 -0.83
H 0.07 2.58 -0.70
C 1.37 0.18 -0.22
H -1.05 3.25 0.48
H -1.92 0.09 2.23
C 1.97 -0.42 1.10

Rotational constants (GHz): 0.871, 0.463, 0.445

CC(C)[C@]12NCO[C@@H]1CC[C@@H]2S(N)(=O)=O, C9H18N2O3S:

33
C9H18N2O3S
H -2.89 -1.08 -0.37
H -0.01 -1.01 -1.36
O 2.33 -1.30 1.73
H -2.34 -0.08 -1.70
H -0.38 2.26 0.67
O -2.22 1.51 0.27
H -0.69 1.19 -2.15
C -0.57 -2.36 0.20
C -2.13 -0.98 -1.14
C 1.22 1.30 -1.06
H -2.23 -1.84 -1.81
H -1.38 -2.48 0.92
S 2.40 -0.74 0.41
H -2.44 1.44 2.35
C -2.28 0.77 1.51
C -0.72 -1.02 -0.53
C -0.23 1.79 -1.37
H 4.28 0.13 1.21
C 1.15 0.52 0.30
N 3.77 0.18 0.34
H 0.36 -2.45 0.75
H 1.58 0.64 -1.84
H -3.12 0.08 1.42
H -0.45 0.51 2.40
C -0.85 1.53 -0.02
C -0.34 0.16 0.40
H -0.25 2.83 -1.67
H 1.92 2.13 -0.97
H 1.41 1.18 1.13
O 2.39 -1.56 -0.76
H 4.33 -0.08 -0.46
N -1.01 0.03 1.70
H -0.62 -3.17 -0.52

Rotational constants (GHz): 0.939, 0.447, 0.409

O=C1OC[C@H]([N+](=O)[O-])[C@H]1Cl, C4H4ClNO4:

14
C4H4ClNO4
C 0.52 -1.12 0.51
H 0.08 -2.10 0.33
H 0.31 -0.70 -1.64
O -1.78 0.99 1.94
O 2.39 0.53 -1.26
C 0.27 -0.20 -0.68
C -1.06 0.42 -0.32
H 1.58 -1.23 0.74
C -1.07 0.38 1.20
N 1.35 0.84 -0.70
O 1.13 1.90 -0.13
O -0.13 -0.50 1.62
Cl -2.36 -0.64 -0.91
H -1.23 1.42 -0.70

Rotational constants (GHz): 1.737, 0.946, 0.805

C#CCNC(=O)OCF, C5H6FNO2:

15
C5H6FNO2
C -0.23 -0.84 -0.05
H -0.41 1.23 1.83
H 1.02 0.71 -0.45
F 1.11 -3.47 0.29
C -0.18 2.77 0.43
O -1.20 -1.29 0.52
H 0.87 -3.35 -1.68
C 0.18 3.89 0.15
N 0.14 0.46 -0.05
H -0.62 -3.18 -0.66
C 0.43 -2.95 -0.78
O 0.63 -1.57 -0.82
H -1.65 1.28 0.59
C -0.58 1.41 0.77
H 0.48 4.88 -0.09

Rotational constants (GHz): 5.631, 0.651, 0.618